Isomers (computed, isolated molecules, 298.15 K):

C9H15ClN5PS (±0.3 kcal/mol)

{"isomer": "C#CCN(c1nnsc1Cl)[P@@](C)[C@H](N)N(C)C", "delta_h_relative_to_the_lowest_isomer_listed_kcal_per_mol": 0.3}
{"isomer": "C#CCN(c1nnsc1Cl)[P@@](C)[C@@H](N)N(C)C", "delta_h_relative_to_the_lowest_isomer_listed_kcal_per_mol": 0.0}

C5H6O3 (±0.4 kcal/mol)

{"isomer": "CC#C[C@@H]1COOO1", "delta_h_relative_to_the_lowest_isomer_listed_kcal_per_mol": 152.4}
{"isomer": "C#CC[C@@H]1COOO1", "delta_h_relative_to_the_lowest_isomer_listed_kcal_per_mol": 151.8}
{"isomer": "CC#C[C@@H]1OCOO1", "delta_h_relative_to_the_lowest_isomer_listed_kcal_per_mol": 105.4}
{"isomer": "O=C[C@@H]1O[C@H]1[C@H]1CO1", "delta_h_relative_to_the_lowest_isomer_listed_kcal_per_mol": 57.5}
{"isomer": "CC(=O)[C@@H]1O[C@H]1C=O", "delta_h_relative_to_the_lowest_isomer_listed_kcal_per_mol": 29.3}
{"isomer": "O=C(O)C#CCCO", "delta_h_relative_to_the_lowest_isomer_listed_kcal_per_mol": 25.1}
{"isomer": "C=C[C@@H]1O[C@H]1C(=O)O", "delta_h_relative_to_the_lowest_isomer_listed_kcal_per_mol": 21.9}
{"isomer": "C=C(/C=C\\O)C(=O)O", "delta_h_relative_to_the_lowest_isomer_listed_kcal_per_mol": 0.0}

C5H11OP (±0.17 kcal/mol)

{"isomer": "CP(C)C/C=C/O", "delta_h_relative_to_the_lowest_isomer_listed_kcal_per_mol": 1.5}
{"isomer": "CP(C)C/C=C\\O", "delta_h_relative_to_the_lowest_isomer_listed_kcal_per_mol": 0.0}

C10H10F3N3O3 (±0.3 kcal/mol)

{"isomer": "Nc1ccc2c(c1)CN(/C=N\\O)[C@@H](OC(F)(F)F)O2", "delta_h_relative_to_the_lowest_isomer_listed_kcal_per_mol": 3.0}
{"isomer": "Nc1ccc2c(c1)CN(/C=N/O)[C@@H](OC(F)(F)F)O2", "delta_h_relative_to_the_lowest_isomer_listed_kcal_per_mol": 0.0}

C4H6N2 (±0.16 kcal/mol)

{"isomer": "C#CC/C=N\\N", "delta_h_relative_to_the_lowest_isomer_listed_kcal_per_mol": 0.1}
{"isomer": "C#CC/C=N/N", "delta_h_relative_to_the_lowest_isomer_listed_kcal_per_mol": 0.0}

C6H11BO4 (±0.2 kcal/mol)

{"isomer": "C=C(CO/C=C/OC)B(O)O", "delta_h_relative_to_the_lowest_isomer_listed_kcal_per_mol": 1.4}
{"isomer": "C=C(CO/C=C\\OC)B(O)O", "delta_h_relative_to_the_lowest_isomer_listed_kcal_per_mol": 0.0}

C17H23F2N3O2 (±0.3 kcal/mol)

{"isomer": "O=C(O)Cc1cnncc1NC[C@@H]1CC[C@@H]2[C@@H]1CCC[C@@H]2C(F)F", "delta_h_relative_to_the_lowest_isomer_listed_kcal_per_mol": 7.0}
{"isomer": "O=C(O)Cc1cnncc1NC[C@@H]1CC[C@@H]2[C@H]1CCC[C@H]2C(F)F", "delta_h_relative_to_the_lowest_isomer_listed_kcal_per_mol": 0.3}
{"isomer": "O=C(O)Cc1cnncc1NC[C@@H]1CC[C@H]2[C@@H]1CCC[C@H]2C(F)F", "delta_h_relative_to_the_lowest_isomer_listed_kcal_per_mol": 0.0}
{"isomer": "O=C(O)Cc1cnncc1NC[C@@H]1CC[C@@H]2[C@H]1CCC[C@@H]2C(F)F", "delta_h_relative_to_the_lowest_isomer_listed_kcal_per_mol": 0.0}

C12H13NO3 (±0.3 kcal/mol)

{"isomer": "Nc1ccc(CC(=O)/C=C/CC(=O)O)cc1", "delta_h_relative_to_the_lowest_isomer_listed_kcal_per_mol": 0.2}
{"isomer": "Nc1ccc(CC(=O)/C=C\\CC(=O)O)cc1", "delta_h_relative_to_the_lowest_isomer_listed_kcal_per_mol": 0.0}